**Reaction thermochemistry, calculated (gas phase, 298.15 K, ±0.02 to 0.05 eV)**

| reaction | type | reaction enthalpy (eV) | ΔG (eV) |
| --- | --- | --- | --- |
| C=CC1CCCCC1Br = C=CC1C=CCCC1 + Br (hydrogen bromide) | loss of hydrogen bromide | 0.788 | 0.310 |
| CCC(F)(F)c1nncn1C(=O)N(C(C)=O)c1cccc(C)c1 + O (water) = CC(=O)Nc1cccc(C)c1 + CCC(F)(F)c1nncn1C(=O)O | hydrolysis of the C(=O)-N bond | -0.264 | -0.407 |
| CC(C)c1c(C#N)cccc1N(C)C + C (methane) = CCC (propane) + Cc1c(C#N)cccc1N(C)C | exchange of groups with methane | 0.018 | -0.062 |
| CC(=O)NC(C)C#N + ClCl (chlorine) = CC(=O)NC(C)(Cl)C#N + Cl (hydrogen chloride) | chlorination of a saturated carbon | -1.036 | -0.983 |
| CC(=O)NC(C)CCC(=O)O + CO (methanol) = COC(=O)CCC(C)NC(C)=O + O (water) | esterification with methanol | -0.222 | -0.160 |
| COCCC(C)S(C)(=O)=O + C (methane) = CC (ethane) + COCCCS(C)(=O)=O | exchange of groups with methane | 0.188 | 0.156 |
| COC(=O)C(N)C(=O)NCc1ccccc1 + C (methane) = CC(=O)NCc1ccccc1 + COC(=O)CN | exchange of groups with methane | 0.214 | 0.022 |
| COC(=O)c1cccc(NCO)c1 + ClCl (chlorine) = COC(=O)c1cccc(NC(O)Cl)c1 + Cl (hydrogen chloride) | chlorination of a saturated carbon | -1.410 | -1.377 |